Proton affinities (calculated, gas phase, 298.15 K, ±0.02 eV)

**NCCN(C=O)CN**

ion formed: atom | proton affinity (eV)
- NCN(C=O)CC[NH3+]: N | 10.073
- NCCN(C=O)C[NH3+]: N | 10.038

**Nc1ccc(CP)cc1**

- Nc1ccc(C[PH3+])cc1: P | 9.253
- [NH3+]c1ccc(CP)cc1: N | 9.183

**C#CCS(=O)(=O)NCN**

- C#CCS(=O)(=O)NC[NH3+]: N | 9.436

**COCC=CN=[N+]=[N-]**

- C[OH+]CC=CN=[N+]=[N-]: O | 8.778

**N#CCCCCF**

- [NH+]#CCCCCF: N | 8.399

**CC(C)C1CCN1**

- CC(C)C1CC[NH2+]1: N | 9.938

**C=COCC(=C)C**

- C=C[OH+]CC(=C)C: O | 8.167

**CC(=O)NC(CS)N=O**

- CC(=[OH+])NC(CS)N=O: O | 9.034

**NC1C=CCOO1**

- [NH3+]C1C=CCOO1: N | 9.267

**CCN(C=O)CC=O**

- CCN(C=[OH+])CC=O: O | 9.178

**N=C(O)CCCO**

- [NH2+]=C(O)CCCO: N | 10.226